## Computed conformers (isolated molecules, atoms numbered as in the SMILES, hydrogens last, ±0.004 eV)

### COCC[C@@H](C(=O)O)S(C)(=O)=O

conformer: shape, relative energy (eV)
1: C1-O2-C3-C4 179°; O2-C3-C4-C5 56°; C3-C4-C5-C6 68°; C4-C5-C6-O7 13°; C5-C6-O8-H21 -178°, 0.000
2: C1-O2-C3-C4 178°; O2-C3-C4-C5 -57°; C3-C4-C5-C6 155°; C4-C5-C6-O7 -163°; C5-C6-O8-H21 177°, 0.014
3: C1-O2-C3-C4 -180°; O2-C3-C4-C5 -179°; C3-C4-C5-C6 71°; C4-C5-C6-O7 51°; C5-C6-O8-H21 -178°, 0.025
4: C1-O2-C3-C4 171°; O2-C3-C4-C5 -65°; C3-C4-C5-C6 67°; C4-C5-C6-O7 -123°; C5-C6-O8-H21 -180°, 0.048
5: C1-O2-C3-C4 175°; O2-C3-C4-C5 -57°; C3-C4-C5-C6 104°; C4-C5-C6-O7 115°; C5-C6-O8-H21 3°; hydrogen bond O8-H···O2 1.75 Å, 0.048

### CC(C)c1c(OC(F)(F)F)c2ccccc2c2cnccc12

1: C1-C2-C4-C5 115°; C4-C5-O6-C7 94°; C5-O6-C7-F8 173°, 0.000
2: C1-C2-C4-C5 94°; C4-C5-O6-C7 -101°; C5-O6-C7-F8 -134°, 0.072
3: C1-C2-C4-C5 36°; C4-C5-O6-C7 98°; C5-O6-C7-F8 -137°, 0.078
4: C1-C2-C4-C5 -96°; C4-C5-O6-C7 -100°; C5-O6-C7-F8 157°, 0.141

### N#CCCSSCCCO

1: C2-C3-C4-S5 -89°; C3-C4-S5-S6 40°; C4-S5-S6-C7 75°; S5-S6-C7-C8 -165°; S6-C7-C8-C9 164°; hydrogen bond O10-H···N1 2.19 Å, 0.000
2: C2-C3-C4-S5 180°; C3-C4-S5-S6 66°; C4-S5-S6-C7 95°; S5-S6-C7-C8 -64°; S6-C7-C8-C9 -177°, 0.019
3: C2-C3-C4-S5 179°; C3-C4-S5-S6 -65°; C4-S5-S6-C7 -83°; S5-S6-C7-C8 -67°; S6-C7-C8-C9 178°, 0.019
4: C2-C3-C4-S5 -177°; C3-C4-S5-S6 -64°; C4-S5-S6-C7 97°; S5-S6-C7-C8 64°; S6-C7-C8-C9 64°, 0.024
5: C2-C3-C4-S5 66°; C3-C4-S5-S6 67°; C4-S5-S6-C7 85°; S5-S6-C7-C8 68°; S6-C7-C8-C9 68°, 0.050

### C=C[C@@H]1O[C@H]1c1ccc(Cl)cc1

1: C1-C2-C3-O4 -143°; O4-C5-C6-C7 -164°, 0.000
2: C1-C2-C3-O4 0°; O4-C5-C6-C7 -163°, 0.013